## Deprotonation enthalpy by substituent (calculated, gas phase, 298.15 K, machine-learned potential, ±0.4 kcal/mol)

substituent: molecule; product; deprotonation enthalpy (kcal/mol)
- cyano: N#CC(C=O)CCF; N#C[C-](C=O)CCF; 327.6
- dimethylphosphino: CP(C)C(C=O)CCF; CP(C)[C-](C=O)CCF; 346.9
- cyclobutyl: O=CC(CCF)C1CCC1; O=C[C-](CCF)C1CCC1; 356.0
- H: O=CCCCF; O=C[CH-]CCF; 358.2
- methyl: CC(C=O)CCF; C[C-](C=O)CCF; 358.5